Bond dissociation enthalpy by substituent, computed (isolated molecules, 298.15 K, ±0.5 kcal/mol):

substituent: molecule, product, bond dissociation enthalpy (kcal/mol)
- bromo: CC(C)(C)c1cncc(Br)c1, CC(C)(C)c1[c]ncc(Br)c1 + [H], 106.2
- mercapto: CC(C)(C)c1cncc(S)c1, CC(C)(C)c1[c]ncc(S)c1 + [H], 106.7
- methylthio: CSc1cncc(C(C)(C)C)c1, CSc1cn[c]c(C(C)(C)C)c1 + [H], 106.0
- isopropyl: CC(C)c1cncc(C(C)(C)C)c1, CC(C)c1cn[c]c(C(C)(C)C)c1 + [H], 105.4
- carbamoyl: CC(C)(C)c1cncc(C(N)=O)c1, CC(C)(C)c1[c]ncc(C(N)=O)c1 + [H], 105.8

- cyclopropyl: CC(=O)OC(C[N+](=O)[O-])C1CC1, [CH3] + O=[C]OC(C[N+](=O)[O-])C1CC1, 95.2
- trifluoromethoxy: CC(=O)OC(C[N+](=O)[O-])OC(F)(F)F, [CH3] + O=[C]OC(C[N+](=O)[O-])OC(F)(F)F, 97.5
- methyl: CC(=O)OC(C)C[N+](=O)[O-], [CH3] + CC(C[N+](=O)[O-])O[C]=O, 95.4
- methylsulfonyl: CC(=O)OC(C[N+](=O)[O-])S(C)(=O)=O, [CH3] + CS(=O)(=O)C(C[N+](=O)[O-])O[C]=O, 97.9
- isopropenyl: C=C(C)C(C[N+](=O)[O-])OC(C)=O, C=C(C)C(C[N+](=O)[O-])O[C]=O + [CH3], 94.9

- difluoromethyl: C=CCOCOCC(F)F, C=C[CH]OCOCC(F)F + [H], 81.3
- mercapto: C=CCOCOCS, C=C[CH]OCOCS + [H], 81.2
- ethynyl: C#CCOCOCC=C, C#CCOCO[CH]C=C + [H], 81.0
- 2-furyl: C=CCOCOCc1ccco1, C=C[CH]OCOCc1ccco1 + [H], 80.9
- 2-thienyl: C=CCOCOCc1cccs1, C=C[CH]OCOCc1cccs1 + [H], 80.9